# Bond strengths of CC(CCl)N=O (calculated, isolated molecules, 298.15 K, some bonds left out, from a machine-learned potential, ±0.018 eV)

bond  radicals formed      bond dissociation enthalpy (eV)
C-N   C[CH]CCl + [N]=O     1.616
C-C   C[CH]N=O + [CH2]Cl   2.464
C-C   [CH3] + O=N[CH]CCl   2.659
C-H   C[C](CCl)N=O + [H]   2.944
C-H   CC([CH]Cl)N=O + [H]  4.148